# Calculated bonds broken and formed (isolated molecules, 298.15 K, bond dissociation enthalpies in kcal/mol, from a machine-learned potential, ±0.5 kcal/mol)

CC(C)N1CCC(Cl)CC1 + hydrogen chloride (Cl) → CC(Cl)N1CCC(Cl)CC1 + methane (C); broken C-C in CC(C)N1CCC(Cl)CC1 81.2, Cl-H in hydrogen chloride (Cl) 103.0; formed C-Cl in CC(Cl)N1CCC(Cl)CC1 83.3, C-H in methane (C) 104.7; ΔH 184.2 - 188.0 = -3.8 kcal/mol